**Bond strengths (calculated, isolated molecules, 298.15 K, some bonds left out, from a machine-learned potential, ±0.5 kcal/mol)**

C=C(C)C=C(O)CC:

| bond | radicals formed | bond dissociation enthalpy (kcal/mol) |
| --- | --- | --- |
| C-C | C=[C]C + [CH]=C(O)CC | 114.3 |
| C-H | [CH]=C(C)C=C(O)CC + [H] (hydrogen atom) | 108.6 |
| C-O | C=C(C)C=[C]CC + [OH] (hydroxyl radical) | 108.4 |
| C-H | C=C(C)[C]=C(O)CC + [H] (hydrogen atom) | 105.7 |
| C-H | [CH2]CC(O)=CC(=C)C + [H] (hydrogen atom) | 102.0 |
| C-C | C=C(C)C=[C]O + [CH2]C (ethyl radical) | 100.8 |
| C-C | C=[C]C=C(O)CC + [CH3] (methyl radical) | 89.8 |
| C-H | [CH2]C(=C)C=C(O)CC + [H] (hydrogen atom) | 89.2 |
| C-H | C=C(C)C=C(O)[CH]C + [H] (hydrogen atom) | 85.0 |
| O-H | C=C(C)C=C([O])CC + [H] (hydrogen atom) | 76.6 |
| C-C | [CH2]C(O)=CC(=C)C + [CH3] (methyl radical) | 73.4 |

COC(=O)CN=C=O:

| bond | radicals formed | bond dissociation enthalpy (kcal/mol) |
| --- | --- | --- |
| C-O | C[O] (methoxy radical) + O=[C]CN=C=O | 100.9 |
| C-H | [CH2]OC(=O)CN=C=O + [H] (hydrogen atom) | 100.1 |
| C-O | [CH3] (methyl radical) + [O]C(=O)CN=C=O | 90.6 |
| C-N | [CH2]C(=O)OC + [N]=C=O | 86.8 |
| C-C | CO[C]=O + [CH2]N=C=O | 86.6 |
| C-H | COC(=O)[CH]N=C=O + [H] (hydrogen atom) | 85.8 |

CSCC=CCF:

| bond | radicals formed | bond dissociation enthalpy (kcal/mol) |
| --- | --- | --- |
| C-H | CSCC=[C]CF + [H] (hydrogen atom) | 110.5 |
| C-H | CSC[C]=CCF + [H] (hydrogen atom) | 108.5 |
| C-C | [CH]=CCSC + [CH2]F | 102.7 |
| C-F | [CH2]C=CCSC + [F] (fluorine atom) | 97.1 |
| C-C | [CH2]SC + [CH]=CCF | 95.0 |
| C-H | [CH2]SCC=CCF + [H] (hydrogen atom) | 94.3 |
| C-H | CSCC=C[CH]F + [H] (hydrogen atom) | 84.5 |
| C-H | CS[CH]C=CCF + [H] (hydrogen atom) | 82.4 |
| C-S | [CH3] (methyl radical) + FCC=CC[S] | 75.1 |
| C-S | C[S] + [CH2]C=CCF | 59.5 |

Cc1nccn1C=O:

| bond | radicals formed | bond dissociation enthalpy (kcal/mol) |
| --- | --- | --- |
| C-H | Cc1nc[c]n1C=O + [H] (hydrogen atom) | 120.6 |
| C-H | Cc1n[c]cn1C=O + [H] (hydrogen atom) | 118.2 |
| C-C | [CH3] (methyl radical) + O=Cn1[c]ncc1 | 110.0 |
| C-H | Cc1nccn1[C]=O + [H] (hydrogen atom) | 95.2 |
| C-H | [CH2]c1nccn1C=O + [H] (hydrogen atom) | 89.7 |
| C-N | CC1=NC=C[N]1 + [CH]=O (formyl radical) | 81.0 |

CCOC1CC1Cl:

| bond | radicals formed | bond dissociation enthalpy (kcal/mol) |
| --- | --- | --- |
| C-H | CCOC1[CH]C1Cl + [H] (hydrogen atom) | 108.9 |
| C-H | CCOC1C[C]1Cl + [H] (hydrogen atom) | 105.8 |
| C-H | [CH2]COC1CC1Cl + [H] (hydrogen atom) | 102.6 |
| C-H | CCO[C]1CC1Cl + [H] (hydrogen atom) | 102.5 |
| C-H | C[CH]OC1CC1Cl + [H] (hydrogen atom) | 95.9 |
| C-O | CC[O] + ClC1[CH]C1 | 93.9 |
| C-Cl | CCOC1[CH]C1 + [Cl] (chlorine atom) | 91.9 |
| C-C | [CH3] (methyl radical) + [CH2]OC1CC1Cl | 88.5 |

CCCC(O)CC(=O)O:

| bond | radicals formed | bond dissociation enthalpy (kcal/mol) |
| --- | --- | --- |
| O-H | CCCC(O)CC([O])=O + [H] (hydrogen atom) | 111.2 |
| C-O | CCCC(O)C[C]=O + [OH] (hydroxyl radical) | 110.4 |
| O-H | CCCC([O])CC(=O)O + [H] (hydrogen atom) | 109.5 |
| C-H | [CH2]CCC(O)CC(=O)O + [H] (hydrogen atom) | 102.7 |
| C-H | CC[CH]C(O)CC(=O)O + [H] (hydrogen atom) | 100.9 |
| C-H | C[CH]CC(O)CC(=O)O + [H] (hydrogen atom) | 98.9 |
| C-O | CCC[CH]CC(=O)O + [OH] (hydroxyl radical) | 98.0 |
| C-H | CCCC(O)[CH]C(=O)O + [H] (hydrogen atom) | 96.7 |
| C-C | [CH2]C(O)CCC + O=[C]O | 95.9 |
| C-H | CCC[C](O)CC(=O)O + [H] (hydrogen atom) | 94.2 |
| C-C | [CH2]C (ethyl radical) + [CH2]C(O)CC(=O)O | 90.0 |
| C-C | [CH3] (methyl radical) + [CH2]CC(O)CC(=O)O | 89.6 |
| C-C | [CH2]CC + O=C(O)C[CH]O | 86.8 |
| C-C | CCC[CH]O + [CH2]C(=O)O | 85.7 |

CCC(=C=O)C(N)=O:

| bond | radicals formed | bond dissociation enthalpy (kcal/mol) |
| --- | --- | --- |
| N-H | CCC(=C=O)C([NH])=O + [H] (hydrogen atom) | 107.9 |
| C-H | [CH2]CC(=C=O)C(N)=O + [H] (hydrogen atom) | 102.2 |
| C-N | CCC([C]=O)=C=O + [NH2] (amino radical) | 95.6 |
| C-C | [CH2]C (ethyl radical) + NC(=O)[C]=C=O | 94.3 |
| C-C | CC[C]=C=O + N[C]=O | 91.1 |
| C-H | C[CH]C(=C=O)C(N)=O + [H] (hydrogen atom) | 90.7 |
| C-C | [CH3] (methyl radical) + [CH2]C(=C=O)C(N)=O | 80.9 |

C1CC2CCC2CO1:

| bond | radicals formed | bond dissociation enthalpy (kcal/mol) |
| --- | --- | --- |
| C-H | [CH]1CC2COCCC12 + [H] (hydrogen atom) | 101.5 |
| C-H | [CH]1CC2CCOCC12 + [H] (hydrogen atom) | 101.3 |
| C-H | C1CC2CC[C]2CO1 + [H] (hydrogen atom) | 100.0 |
| C-H | C1C[C]2CCC2CO1 + [H] (hydrogen atom) | 98.8 |
| C-H | [CH]1COCC2CCC12 + [H] (hydrogen atom) | 98.1 |
| C-H | [CH]1CC2CCC2CO1 + [H] (hydrogen atom) | 95.2 |
| C-H | [CH]1OCCC2CCC12 + [H] (hydrogen atom) | 94.2 |